## Electron affinities of radicals (calculated, isolated molecules, 298.15 K, from a machine-learned potential, ±0.5 kcal/mol)

radical: anion, electron affinity (kcal/mol)
CC(C)COC(=O)[C](N)N: CC(C)COC(=O)[C-](N)N, 17.3
CC(C)COC(=O)C([NH])N: CC(C)COC(=O)C([NH-])N, 35.1
COC(=O)[CH]CC(C)C1CC1: COC(=O)[CH-]CC(C)C1CC1, 37.0
NCOC(=O)CO[O]: NCOC(=O)CO[O-], 42.8
O=C1[CH]CC(Br)CC1C(F)(F)F: O=C1[CH-]CC(Br)CC1C(F)(F)F, 55.2
C=Cc1cccc2c1[N]C=C2: C=Cc1cccc2cc[n-]c12, 59.2
O=C1CCC(Br)C[C]1C(F)(F)F: O=C1CCC(Br)C[C-]1C(F)(F)F, 64.8